## Calculated conformers (gas phase, atoms numbered as in the SMILES, hydrogens last, from a machine-learned potential, ±0.4 kJ/mol)

### C#CC1(CCc2ccnc(B(O)O)n2)CCCCCCC1

conformer: shape | relative energy (kJ/mol)
- 1: C2-C3-C4-C5 -61°; C3-C4-C5-C6 174°; C4-C5-C6-C7 106°; N9-C10-B11-O12 179°; C10-B11-O12-H29 0° | 0.0
- 2: C2-C3-C4-C5 61°; C3-C4-C5-C6 -170°; C4-C5-C6-C7 -108°; N9-C10-B11-O12 1°; C10-B11-O12-H29 0° | 2.5
- 3: C2-C3-C4-C5 59°; C3-C4-C5-C6 -171°; C4-C5-C6-C7 -107°; N9-C10-B11-O12 1°; C10-B11-O12-H29 0° | 2.8
- 4: C2-C3-C4-C5 71°; C3-C4-C5-C6 -64°; C4-C5-C6-C7 117°; N9-C10-B11-O12 -180°; C10-B11-O12-H29 0° | 4.4
- 5: C2-C3-C4-C5 -58°; C3-C4-C5-C6 -84°; C4-C5-C6-C7 132°; N9-C10-B11-O12 -180°; C10-B11-O12-H29 0° | 5.0

### C#C[C@@]1(CF)[C@@H]([N+](=O)[O-])[C@]1(C#N)Oc1cncnc1OC

- 1: C2-C3-C4-F5 159°; C3-C6-N7-O8 37°; C6-C10-O13-C14 103°; C10-O13-C14-C15 137°; N18-C19-O20-C21 -3° | 0.0
- 2: C2-C3-C4-F5 160°; C3-C6-N7-O8 106°; C6-C10-O13-C14 -176°; C10-O13-C14-C15 -139°; N18-C19-O20-C21 9° | 6.2
- 3: C2-C3-C4-F5 171°; C3-C6-N7-O8 51°; C6-C10-O13-C14 -141°; C10-O13-C14-C15 -4°; N18-C19-O20-C21 0° | 6.3
- 4: C2-C3-C4-F5 155°; C3-C6-N7-O8 111°; C6-C10-O13-C14 73°; C10-O13-C14-C15 7°; N18-C19-O20-C21 -1° | 6.7

### C#C[C@@]1(CF)[C@H]([N+](=O)[O-])[C@@]1(C#N)Oc1cncnc1OC

- 1: C2-C3-C4-F5 -57°; C3-C6-N7-O8 -30°; C6-C10-O13-C14 -105°; C10-O13-C14-C15 -134°; N18-C19-O20-C21 2° | 0.0
- 2: C2-C3-C4-F5 -51°; C3-C6-N7-O8 -12°; C6-C10-O13-C14 -40°; C10-O13-C14-C15 136°; N18-C19-O20-C21 -3° | 1.6
- 3: C2-C3-C4-F5 -59°; C3-C6-N7-O8 32°; C6-C10-O13-C14 149°; C10-O13-C14-C15 -4°; N18-C19-O20-C21 1° | 4.2
- 4: C2-C3-C4-F5 -49°; C3-C6-N7-O8 165°; C6-C10-O13-C14 124°; C10-O13-C14-C15 -146°; N18-C19-O20-C21 4° | 4.9
- 5: C2-C3-C4-F5 -60°; C3-C6-N7-O8 -146°; C6-C10-O13-C14 -80°; C10-O13-C14-C15 4°; N18-C19-O20-C21 0° | 9.2

### C#C[C@@]1(CF)[C@H]([N+](=O)[O-])[C@]1(C#N)Oc1cncnc1OC

- 1: C2-C3-C4-F5 70°; C3-C6-N7-O8 149°; C6-C10-O13-C14 104°; C10-O13-C14-C15 133°; N18-C19-O20-C21 1° | 0.0
- 2: C2-C3-C4-F5 -50°; C3-C6-N7-O8 -163°; C6-C10-O13-C14 -154°; C10-O13-C14-C15 7°; N18-C19-O20-C21 -1° | 3.1
- 3: C2-C3-C4-F5 -39°; C3-C6-N7-O8 10°; C6-C10-O13-C14 177°; C10-O13-C14-C15 -133°; N18-C19-O20-C21 2° | 3.5
- 4: C2-C3-C4-F5 -58°; C3-C6-N7-O8 -153°; C6-C10-O13-C14 77°; C10-O13-C14-C15 70°; N18-C19-O20-C21 -7° | 4.8

### C#C[C@@]1(CF)C[C@@H](P(C)C)[C@@H]2NCS[C@@H]2C1

- 1: C2-C3-C4-F5 176°; C6-C7-P8-C9 -66° | 0.0
- 2: C2-C3-C4-F5 177°; C6-C7-P8-C9 166° | 4.4
- 3: C2-C3-C4-F5 60°; C6-C7-P8-C9 -67° | 4.5
- 4: C2-C3-C4-F5 -69°; C6-C7-P8-C9 166° | 9.2
- 5: C2-C3-C4-F5 59°; C6-C7-P8-C9 40° | 10.5

### C#C[C@@]1(CF)C[C@@H](P(C)C)[C@H]2NCS[C@@H]2C1

- 1: C2-C3-C4-F5 -180°; C6-C7-P8-C9 -50°; C2 on C3 axial; C4 on C3 equatorial; P8 on C7 axial; N12 on C11 equatorial; S14 on C15 equatorial | 0.0
- 2: C2-C3-C4-F5 -62°; C6-C7-P8-C9 -50°; C2 on C3 axial; C4 on C3 equatorial; P8 on C7 axial; N12 on C11 equatorial; S14 on C15 equatorial | 6.2
- 3: C2-C3-C4-F5 -179°; C6-C7-P8-C9 -53° | 6.7
- 4: C2-C3-C4-F5 -62°; C6-C7-P8-C9 -151°; C2 on C3 axial; C4 on C3 equatorial; P8 on C7 axial; N12 on C11 equatorial; S14 on C15 equatorial | 17.1
- 5: C2-C3-C4-F5 63°; C6-C7-P8-C9 53° | 19.7